Enthalpies of homolysis (calculated, gas phase, 298.15 K, ±0.5 kcal/mol)

Nc1ccc(CN(C=O)CCl)cc1

| bond | radicals formed | enthalpy of homolysis (kcal/mol) |
| --- | --- | --- |
| C-Cl | [CH2]N(C=O)Cc1ccc(N)cc1 + chlorine atom ([Cl]) | 79.2 |
| C-N | [CH2]c1ccc(N)cc1 + O=C[N]CCl | 85.7 |
| C-H | Nc1ccc([CH]N(C=O)CCl)cc1 + hydrogen atom ([H]) | 87.1 |
| N-H | [NH]c1ccc(CN(C=O)CCl)cc1 + hydrogen atom ([H]) | 91.4 |
| C-N | Nc1ccc(C[N]C=O)cc1 + [CH2]Cl | 94.0 |
| C-H | Nc1ccc(CN([C]=O)CCl)cc1 + hydrogen atom ([H]) | 94.4 |
| C-N | Nc1ccc(C[N]CCl)cc1 + formyl radical ([CH]=O) | 95.8 |
| C-H | Nc1ccc(CN([CH]Cl)C=O)cc1 + hydrogen atom ([H]) | 96.0 |
| C-C | Nc1cc[c]cc1 + [CH2]N(C=O)CCl | 99.8 |
| C-N | amino radical ([NH2]) + O=CN(CCl)Cc1cc[c]cc1 | 104.7 |
| C-H | Nc1c[c]c(CN(C=O)CCl)cc1 + hydrogen atom ([H]) | 112.8 |
| C-H | Nc1[c]cc(CN(C=O)CCl)cc1 + hydrogen atom ([H]) | 113.4 |

C=CCC=CCC(=O)OC

| bond | radicals formed | enthalpy of homolysis (kcal/mol) |
| --- | --- | --- |
| C-H | C=C[CH]C=CCC(=O)OC + hydrogen atom ([H]) | 75.9 |
| C-C | [CH2]C=CCC=C + CO[C]=O | 78.7 |
| C-H | C=CCC=C[CH]C(=O)OC + hydrogen atom ([H]) | 81.2 |
| C-C | vinyl radical ([CH]=C) + [CH2]C=CCC(=O)OC | 85.9 |
| C-C | allyl radical ([CH2]C=C) + [CH]=CCC(=O)OC | 86.5 |
| C-O | C=CCC=CCC([O])=O + methyl radical ([CH3]) | 87.6 |
| C-C | [CH]=CCC=C + [CH2]C(=O)OC | 97.1 |
| C-H | [CH2]OC(=O)CC=CCC=C + hydrogen atom ([H]) | 99.4 |
| C-O | C=CCC=CC[C]=O + methoxy radical (C[O]) | 100.0 |
| C-H | C=[C]CC=CCC(=O)OC + hydrogen atom ([H]) | 108.5 |
| C-H | C=CC[C]=CCC(=O)OC + hydrogen atom ([H]) | 108.9 |
| C-H | C=CCC=[C]CC(=O)OC + hydrogen atom ([H]) | 110.2 |
| C-H | [CH]=CCC=CCC(=O)OC + hydrogen atom ([H]) | 111.2 |